## Calculated electron affinities of radicals (gas phase, 298.15 K, ±0.02 eV)

radical: anion | electron affinity (eV)
CSC(=O)[CH]N: CSC(=O)[CH-]N | 1.339
CSC(=O)C[NH]: CSC(=O)C[NH-] | 1.466
[CH2]C(=O)OCC(=O)SC: [CH2-]C(=O)OCC(=O)SC | 2.167
CSC(=O)[CH]OC(C)=O: CSC(=O)[CH-]OC(C)=O | 2.225